Conformers (computed, isolated molecules, atoms numbered as in the SMILES, hydrogens last, ±0.4 kJ/mol)

**NCCn1cc(NC(=O)[C@@]23CCCC[C@@H]2CCCN3)nn1**

| conformer | shape | ΔE (kJ/mol) |
| --- | --- | --- |
| 1 | H22-N1-C2-C3 -164°; N1-C2-C3-N4 -177°; C2-C3-N4-C5 97°; C5-C6-N7-C8 -1°; C6-N7-C8-O9 1°; C8 on C10 equatorial; N19 on C10 axial; C16 on C15 equatorial; C8 on C10 axial; C11 on C10 equatorial; C14 on C15 axial | 0.0 |
| 2 | H22-N1-C2-C3 -162°; N1-C2-C3-N4 69°; C2-C3-N4-C5 -77°; C5-C6-N7-C8 -2°; C6-N7-C8-O9 1°; C8 on C10 equatorial; N19 on C10 axial; C16 on C15 equatorial; C8 on C10 axial; C11 on C10 equatorial; C14 on C15 axial | 2.2 |
| 3 | H22-N1-C2-C3 176°; N1-C2-C3-N4 -77°; C2-C3-N4-C5 -111°; C5-C6-N7-C8 0°; C6-N7-C8-O9 1° | 18.3 |
| 4 | H22-N1-C2-C3 161°; N1-C2-C3-N4 -69°; C2-C3-N4-C5 80°; C5-C6-N7-C8 6°; C6-N7-C8-O9 -2° | 23.0 |
| 5 | H22-N1-C2-C3 -60°; N1-C2-C3-N4 -61°; C2-C3-N4-C5 -76°; C5-C6-N7-C8 1°; C6-N7-C8-O9 0° | 23.9 |

**NCCn1cc(NC(=O)[C@@]23CCCC[C@H]2CCCN3)nn1**

| conformer | shape | ΔE (kJ/mol) |
| --- | --- | --- |
| 1 | H22-N1-C2-C3 72°; N1-C2-C3-N4 -64°; C2-C3-N4-C5 88°; C5-C6-N7-C8 3°; C6-N7-C8-O9 -2°; C8 on C10 axial; N19 on C10 equatorial; C16 on C15 equatorial; C8 on C10 axial; C11 on C10 equatorial; C14 on C15 equatorial | 0.0 |
| 2 | H22-N1-C2-C3 58°; N1-C2-C3-N4 59°; C2-C3-N4-C5 74°; C5-C6-N7-C8 1°; C6-N7-C8-O9 0°; C8 on C10 axial; N19 on C10 equatorial; C16 on C15 equatorial; C8 on C10 axial; C11 on C10 equatorial; C14 on C15 equatorial | 0.1 |
| 3 | H22-N1-C2-C3 74°; N1-C2-C3-N4 -180°; C2-C3-N4-C5 -82°; C5-C6-N7-C8 4°; C6-N7-C8-O9 -3°; C8 on C10 axial; N19 on C10 equatorial; C16 on C15 equatorial; C8 on C10 axial; C11 on C10 equatorial; C14 on C15 equatorial | 4.4 |
| 4 | H22-N1-C2-C3 -59°; N1-C2-C3-N4 60°; C2-C3-N4-C5 75°; C5-C6-N7-C8 0°; C6-N7-C8-O9 -1°; C8 on C10 axial; N19 on C10 equatorial; C16 on C15 equatorial; C8 on C10 axial; C11 on C10 equatorial; C14 on C15 equatorial | 17.2 |
| 5 | H22-N1-C2-C3 167°; N1-C2-C3-N4 179°; C2-C3-N4-C5 81°; C5-C6-N7-C8 -1°; C6-N7-C8-O9 -2°; C8 on C10 axial; N19 on C10 equatorial; C16 on C15 equatorial; C8 on C10 axial; C11 on C10 equatorial; C14 on C15 equatorial | 21.0 |

**NCN(/C(=N/CSc1nnns1)[C@@H]1CCC[C@@H]1O)c1nc[nH]n1**

| conformer | shape | ΔE (kJ/mol) |
| --- | --- | --- |
| 1 | H24-N1-C2-N3 54°; N1-C2-N3-C4 63°; C2-N3-C4-N5 15°; C4-N5-C6-S7 135°; N5-C6-S7-C8 -74°; hydrogen bond O18-H···N20 1.87 Å | 0.0 |
| 2 | H24-N1-C2-N3 57°; N1-C2-N3-C4 65°; C2-N3-C4-N5 14°; C4-N5-C6-S7 -180°; N5-C6-S7-C8 -177°; hydrogen bond O18-H···N23 1.97 Å | 0.4 |
| 3 | H24-N1-C2-N3 -95°; N1-C2-N3-C4 62°; C2-N3-C4-N5 25°; C4-N5-C6-S7 98°; N5-C6-S7-C8 63°; hydrogen bond O18-H···N20 1.95 Å | 6.5 |
| 4 | H24-N1-C2-N3 59°; N1-C2-N3-C4 64°; C2-N3-C4-N5 15°; C4-N5-C6-S7 125°; N5-C6-S7-C8 61°; hydrogen bond O18-H···N23 1.89 Å | 7.8 |
| 5 | H24-N1-C2-N3 60°; N1-C2-N3-C4 59°; C2-N3-C4-N5 34°; C4-N5-C6-S7 161°; N5-C6-S7-C8 -73° | 14.9 |

**NCN(/C(=N/CSc1nnns1)[C@@H]1CCC[C@H]1O)c1nc[nH]n1**

| conformer | shape | ΔE (kJ/mol) |
| --- | --- | --- |
| 1 | H24-N1-C2-N3 -76°; N1-C2-N3-C4 81°; C2-N3-C4-N5 -22°; C4-N5-C6-S7 -159°; N5-C6-S7-C8 63°; hydrogen bond O18-H···N9 1.97 Å | 0.0 |
| 2 | H24-N1-C2-N3 -65°; N1-C2-N3-C4 64°; C2-N3-C4-N5 16°; C4-N5-C6-S7 -81°; N5-C6-S7-C8 -55°; hydrogen bond O18-H···N23 2.01 Å | 5.3 |
| 3 | H24-N1-C2-N3 -139°; N1-C2-N3-C4 -48°; C2-N3-C4-N5 -36°; C4-N5-C6-S7 116°; N5-C6-S7-C8 -67°; hydrogen bond O18-H···N1 2.17 Å | 6.8 |
| 4 | H24-N1-C2-N3 57°; N1-C2-N3-C4 66°; C2-N3-C4-N5 9°; C4-N5-C6-S7 89°; N5-C6-S7-C8 -175° | 8.8 |
| 5 | H24-N1-C2-N3 66°; N1-C2-N3-C4 78°; C2-N3-C4-N5 -14°; C4-N5-C6-S7 139°; N5-C6-S7-C8 64° | 12.0 |

**NCN(C(=O)N[C@@H]1CC[C@@H]1CC(=O)[C@@H]1CCCOC1)c1cccs1**

| conformer | shape | ΔE (kJ/mol) |
| --- | --- | --- |
| 1 | H25-N1-C2-N3 -59°; N1-C2-N3-C4 -71°; C2-N3-C4-O5 -10°; N3-C4-N6-C7 -174°; C4-N6-C7-C8 -63°; C12 on C14 axial; hydrogen bond N6-H···O13 2.17 Å | 0.0 |
| 2 | H25-N1-C2-N3 -62°; N1-C2-N3-C4 -71°; C2-N3-C4-O5 -5°; N3-C4-N6-C7 -167°; C4-N6-C7-C8 172°; C12 on C14 axial | 6.1 |
| 3 | H25-N1-C2-N3 -62°; N1-C2-N3-C4 75°; C2-N3-C4-O5 3°; N3-C4-N6-C7 -180°; C4-N6-C7-C8 38°; C12 on C14 equatorial | 18.3 |
| 4 | H25-N1-C2-N3 175°; N1-C2-N3-C4 -74°; C2-N3-C4-O5 -165°; N3-C4-N6-C7 177°; C4-N6-C7-C8 -176°; C12 on C14 equatorial; hydrogen bond N6-H···N1 2.12 Å | 28.6 |

**NCN(C(=O)N[C@@H]1CC[C@@H]1CC(=O)[C@H]1CCCOC1)c1cccs1**

| conformer | shape | ΔE (kJ/mol) |
| --- | --- | --- |
| 1 | H25-N1-C2-N3 54°; N1-C2-N3-C4 94°; C2-N3-C4-O5 175°; N3-C4-N6-C7 -172°; C4-N6-C7-C8 -179°; C12 on C14 equatorial; hydrogen bond N1-H···O13 2.23 Å; hydrogen bond N6-H···O13 2.10 Å | 0.0 |
| 2 | H25-N1-C2-N3 60°; N1-C2-N3-C4 -74°; C2-N3-C4-O5 0°; N3-C4-N6-C7 -171°; C4-N6-C7-C8 -178°; C12 on C14 equatorial | 0.9 |
| 3 | H25-N1-C2-N3 61°; N1-C2-N3-C4 -71°; C2-N3-C4-O5 -7°; N3-C4-N6-C7 -166°; C4-N6-C7-C8 -79°; C12 on C14 equatorial | 4.0 |
| 4 | H25-N1-C2-N3 61°; N1-C2-N3-C4 -70°; C2-N3-C4-O5 -6°; N3-C4-N6-C7 -173°; C4-N6-C7-C8 178° | 15.5 |
| 5 | H25-N1-C2-N3 -63°; N1-C2-N3-C4 102°; C2-N3-C4-O5 168°; N3-C4-N6-C7 -173°; C4-N6-C7-C8 179°; hydrogen bond N1-H···O13 2.19 Å; hydrogen bond N6-H···O13 2.21 Å | 24.7 |